Effects of one substituent (calculated, gas phase, 298.15 K, ±3 kJ/mol)

Addition of methanol to the carbonyl group with CO

substituent: molecule | product | reaction enthalpy (kJ/mol)
- cyano: N#CCC(=O)CC(O)Cl | COC(O)(CC#N)CC(O)Cl | -55
- 4-nitrophenyl: O=C(Cc1ccc([N+](=O)[O-])cc1)CC(O)Cl | COC(O)(Cc1ccc([N+](=O)[O-])cc1)CC(O)Cl | -35
- 4-methoxyphenyl: COc1ccc(CC(=O)CC(O)Cl)cc1 | COc1ccc(CC(O)(CC(O)Cl)OC)cc1 | -33
- H: CC(=O)CC(O)Cl | COC(C)(O)CC(O)Cl | -31
- 2-hydroxyethyl: O=C(CCCO)CC(O)Cl | COC(O)(CCCO)CC(O)Cl | -27

Bond dissociation enthalpy

substituent: molecule | product | bond dissociation enthalpy (kJ/mol)
- 4-methoxyphenyl: COc1ccc(C(Br)CCO)cc1 | COc1ccc([CH]Br)cc1 + [CH2]CO | 331
- tert-butyl: CC(C)(C)C(Br)CCO | CC(C)(C)[CH]Br + [CH2]CO | 370
- ethyl: CCC(Br)CCO | CC[CH]Br + [CH2]CO | 377
- H: OCCCBr | [CH2]CO + [CH2]Br | 380
- fluoromethyl: OCCC(Br)CF | [CH2]CO + FC[CH]Br | 381

substituent: molecule | product | bond dissociation enthalpy (kJ/mol)
- carbamoyl: COC(=O)c1ccc(C(N)=O)cc1 | COC(=O)c1c[c]c(C(N)=O)cc1 + [H] | 465
- benzyl: COC(=O)c1ccc(Cc2ccccc2)cc1 | COC(=O)c1c[c]c(Cc2ccccc2)cc1 + [H] | 472
- H: COC(=O)c1ccccc1 | COC(=O)c1c[c]ccc1 + [H] | 473
- acetamido: COC(=O)c1ccc(NC(C)=O)cc1 | COC(=O)c1c[c]c(NC(C)=O)cc1 + [H] | 474
- hydroxy: COC(=O)c1ccc(O)cc1 | COC(=O)c1c[c]c(O)cc1 + [H] | 475